# Computed conformers (gas phase, atoms numbered as in the SMILES, hydrogens last, from a machine-learned potential, ±0.1 kcal/mol)

## CC(=O)c1cc(C(C)(C)C)[nH]n1

| conformer | shape | energy above the lowest (kcal/mol) |
| --- | --- | --- |
| 1 | C1-C2-C4-C5 -180°; C5-C6-C7-C8 0° | 0.00 |
| 2 | C1-C2-C4-C5 0°; C5-C6-C7-C8 0° | 4.25 |
| 3 | C1-C2-C4-C5 0°; C5-C6-C7-C8 179° | 4.53 |

## C(=C\c1cccs1)/C=N/Cc1ccccc1

| conformer | shape | energy above the lowest (kcal/mol) |
| --- | --- | --- |
| 1 | C1-C2-C3-C4 -180°; C2-C1-C8-N9 180°; C8-N9-C10-C11 122°; N9-C10-C11-C12 47° | 0.00 |
| 2 | C1-C2-C3-C4 -179°; C2-C1-C8-N9 180°; C8-N9-C10-C11 -126°; N9-C10-C11-C12 153° | 0.04 |
| 3 | C1-C2-C3-C4 0°; C2-C1-C8-N9 -180°; C8-N9-C10-C11 124°; N9-C10-C11-C12 47° | 0.97 |
| 4 | C1-C2-C3-C4 2°; C2-C1-C8-N9 179°; C8-N9-C10-C11 124°; N9-C10-C11-C12 -140° | 0.99 |
| 5 | C1-C2-C3-C4 -179°; C2-C1-C8-N9 5°; C8-N9-C10-C11 122°; N9-C10-C11-C12 61° | 2.28 |

## CS[C@@H](NC(C)=O)NC(=O)c1ccccc1

| conformer | shape | energy above the lowest (kcal/mol) |
| --- | --- | --- |
| 1 | C1-S2-C3-N4 177°; S2-C3-N4-C5 80°; C3-N4-C5-C6 -175°; S2-C3-N8-C9 108°; C3-N8-C9-O10 -1°; hydrogen bond N8-H···O7 2.06 Å | 0.00 |
| 2 | C1-S2-C3-N4 -68°; S2-C3-N4-C5 -91°; C3-N4-C5-C6 176°; S2-C3-N8-C9 -92°; C3-N8-C9-O10 -5°; hydrogen bond N4-H···O10 1.98 Å | 1.58 |
| 3 | C1-S2-C3-N4 54°; S2-C3-N4-C5 -105°; C3-N4-C5-C6 -169°; S2-C3-N8-C9 156°; C3-N8-C9-O10 4° | 3.00 |
| 4 | C1-S2-C3-N4 61°; S2-C3-N4-C5 -159°; C3-N4-C5-C6 13°; S2-C3-N8-C9 108°; C3-N8-C9-O10 4° | 3.35 |
| 5 | C1-S2-C3-N4 77°; S2-C3-N4-C5 -150°; C3-N4-C5-C6 174°; S2-C3-N8-C9 92°; C3-N8-C9-O10 -8° | 3.57 |

## C[C@@](N)(O)c1ccc(Cl)cc1

| conformer | shape | energy above the lowest (kcal/mol) |
| --- | --- | --- |
| 1 | C1-C2-N3-H15 62°; C1-C2-O4-H17 178°; C1-C2-C5-C6 90° | 0.00 |
| 2 | C1-C2-N3-H15 55°; C1-C2-O4-H17 -53°; C1-C2-C5-C6 -100° | 0.66 |
| 3 | C1-C2-N3-H15 -164°; C1-C2-O4-H17 -79°; C1-C2-C5-C6 -112° | 1.28 |
| 4 | C1-C2-N3-H15 -58°; C1-C2-O4-H17 -177°; C1-C2-C5-C6 -63° | 2.04 |
| 5 | C1-C2-N3-H15 -70°; C1-C2-O4-H17 -173°; C1-C2-C5-C6 166° | 2.40 |

## CS(=O)(=O)/C=C/c1cccc(OC(F)(F)F)c1

| conformer | shape | energy above the lowest (kcal/mol) |
| --- | --- | --- |
| 1 | C1-S2-C5-C6 -113°; C5-C6-C7-C8 -174°; C10-C11-O12-C13 97°; C11-O12-C13-F14 -177° | 0.00 |
| 2 | C1-S2-C5-C6 113°; C5-C6-C7-C8 174°; C10-C11-O12-C13 173°; C11-O12-C13-F14 -57° | 0.30 |
| 3 | C1-S2-C5-C6 -113°; C5-C6-C7-C8 8°; C10-C11-O12-C13 -3°; C11-O12-C13-F14 62° | 0.49 |
| 4 | C1-S2-C5-C6 112°; C5-C6-C7-C8 0°; C10-C11-O12-C13 -4°; C11-O12-C13-F14 63° | 0.51 |
| 5 | C1-S2-C5-C6 112°; C5-C6-C7-C8 -8°; C10-C11-O12-C13 -177°; C11-O12-C13-F14 59° | 0.56 |

## CS(=O)(=O)/C=C\c1cccc(OC(F)(F)F)c1

| conformer | shape | energy above the lowest (kcal/mol) |
| --- | --- | --- |
| 1 | C1-S2-C5-C6 52°; C5-C6-C7-C8 39°; C10-C11-O12-C13 -89°; C11-O12-C13-F14 62° | 0.00 |
| 2 | C1-S2-C5-C6 51°; C5-C6-C7-C8 41°; C10-C11-O12-C13 -91°; C11-O12-C13-F14 -60° | 0.00 |
| 3 | C1-S2-C5-C6 51°; C5-C6-C7-C8 39°; C10-C11-O12-C13 177°; C11-O12-C13-F14 62° | 0.39 |
| 4 | C1-S2-C5-C6 -51°; C5-C6-C7-C8 -39°; C10-C11-O12-C13 4°; C11-O12-C13-F14 59° | 0.44 |
| 5 | C1-S2-C5-C6 -52°; C5-C6-C7-C8 -38°; C10-C11-O12-C13 18°; C11-O12-C13-F14 52° | 0.48 |